Conformers, calculated (gas phase, atoms numbered as in the SMILES, hydrogens last, machine-learned potential, ±0.4 kJ/mol)

**C=C[C@@H](OC/C=C/CC(=O)O)C(=C)C**

{"conformer": "1", "shape": "C1-C2-C3-O4 122°; C2-C3-O4-C5 -65°; C3-O4-C5-C6 -65°; O4-C5-C6-C7 117°; C6-C7-C8-C9 117°", "relative_energy_kj_per_mol": 0.0}
{"conformer": "2", "shape": "C1-C2-C3-O4 123°; C2-C3-O4-C5 -79°; C3-O4-C5-C6 -78°; O4-C5-C6-C7 -6°; C6-C7-C8-C9 -119°", "relative_energy_kj_per_mol": 1.2}
{"conformer": "3", "shape": "C1-C2-C3-O4 -1°; C2-C3-O4-C5 -170°; C3-O4-C5-C6 -180°; O4-C5-C6-C7 1°; C6-C7-C8-C9 129°", "relative_energy_kj_per_mol": 2.2}
{"conformer": "4", "shape": "C1-C2-C3-O4 0°; C2-C3-O4-C5 -139°; C3-O4-C5-C6 -63°; O4-C5-C6-C7 121°; C6-C7-C8-C9 123°", "relative_energy_kj_per_mol": 3.5}
{"conformer": "5", "shape": "C1-C2-C3-O4 -147°; C2-C3-O4-C5 -168°; C3-O4-C5-C6 -179°; O4-C5-C6-C7 -1°; C6-C7-C8-C9 127°", "relative_energy_kj_per_mol": 4.7}

**C=C[C@@H](OC/C=C\CC(=O)O)C(=C)C**

{"conformer": "1", "shape": "C1-C2-C3-O4 127°; C2-C3-O4-C5 -169°; C3-O4-C5-C6 179°; O4-C5-C6-C7 -64°; C6-C7-C8-C9 104°; hydrogen bond O11-H···O4 1.80 Å", "relative_energy_kj_per_mol": 0.0}
{"conformer": "2", "shape": "C1-C2-C3-O4 131°; C2-C3-O4-C5 -174°; C3-O4-C5-C6 66°; O4-C5-C6-C7 -126°; C6-C7-C8-C9 128°", "relative_energy_kj_per_mol": 0.5}
{"conformer": "3", "shape": "C1-C2-C3-O4 126°; C2-C3-O4-C5 -171°; C3-O4-C5-C6 -176°; O4-C5-C6-C7 -21°; C6-C7-C8-C9 96°; hydrogen bond O11-H···O4 1.77 Å", "relative_energy_kj_per_mol": 2.5}
{"conformer": "4", "shape": "C1-C2-C3-O4 127°; C2-C3-O4-C5 -71°; C3-O4-C5-C6 -72°; O4-C5-C6-C7 121°; C6-C7-C8-C9 126°", "relative_energy_kj_per_mol": 5.6}
{"conformer": "5", "shape": "C1-C2-C3-O4 131°; C2-C3-O4-C5 -173°; C3-O4-C5-C6 178°; O4-C5-C6-C7 127°; C6-C7-C8-C9 -100°", "relative_energy_kj_per_mol": 8.3}

**C=C[C@@H](N/C=C/c1ccc(F)cc1)[C@H]1CO1**

{"conformer": "1", "shape": "C1-C2-C3-N4 125°; C2-C3-N4-C5 -64°; C3-N4-C5-C6 -145°; C5-C6-C7-C8 17°; C2-C3-C14-C15 102°", "relative_energy_kj_per_mol": 0.0}
{"conformer": "2", "shape": "C1-C2-C3-N4 115°; C2-C3-N4-C5 -67°; C3-N4-C5-C6 146°; C5-C6-C7-C8 159°; C2-C3-C14-C15 -152°", "relative_energy_kj_per_mol": 0.0}
{"conformer": "3", "shape": "C1-C2-C3-N4 1°; C2-C3-N4-C5 -73°; C3-N4-C5-C6 152°; C5-C6-C7-C8 -19°; C2-C3-C14-C15 -156°", "relative_energy_kj_per_mol": 0.7}
{"conformer": "4", "shape": "C1-C2-C3-N4 11°; C2-C3-N4-C5 -153°; C3-N4-C5-C6 8°; C5-C6-C7-C8 -18°; C2-C3-C14-C15 -145°", "relative_energy_kj_per_mol": 1.5}
{"conformer": "5", "shape": "C1-C2-C3-N4 119°; C2-C3-N4-C5 -162°; C3-N4-C5-C6 -15°; C5-C6-C7-C8 -163°; C2-C3-C14-C15 71°", "relative_energy_kj_per_mol": 3.6}

**C=C[C@@H](N/C=C\c1ccc(F)cc1)[C@H]1CO1**

{"conformer": "1", "shape": "C1-C2-C3-N4 120°; C2-C3-N4-C5 -65°; C3-N4-C5-C6 155°; C5-C6-C7-C8 -149°; C2-C3-C14-C15 -155°", "relative_energy_kj_per_mol": 0.0}
{"conformer": "2", "shape": "C1-C2-C3-N4 128°; C2-C3-N4-C5 -63°; C3-N4-C5-C6 -154°; C5-C6-C7-C8 150°; C2-C3-C14-C15 103°", "relative_energy_kj_per_mol": 0.9}
{"conformer": "3", "shape": "C1-C2-C3-N4 -14°; C2-C3-N4-C5 -71°; C3-N4-C5-C6 -155°; C5-C6-C7-C8 149°; C2-C3-C14-C15 98°", "relative_energy_kj_per_mol": 2.9}
{"conformer": "4", "shape": "C1-C2-C3-N4 124°; C2-C3-N4-C5 -147°; C3-N4-C5-C6 -151°; C5-C6-C7-C8 147°; C2-C3-C14-C15 -146°", "relative_energy_kj_per_mol": 3.0}

**C=C[C@@H](Br)OC/C=C/c1ccc(C(F)(F)F)cc1**

{"conformer": "1", "shape": "C1-C2-C3-Br4 107°; C2-C3-O5-C6 175°; C3-O5-C6-C7 -60°; O5-C6-C7-C8 115°; C7-C8-C9-C10 161°", "relative_energy_kj_per_mol": 0.0}
{"conformer": "2", "shape": "C1-C2-C3-Br4 -123°; C2-C3-O5-C6 165°; C3-O5-C6-C7 -80°; O5-C6-C7-C8 -7°; C7-C8-C9-C10 16°", "relative_energy_kj_per_mol": 3.3}
{"conformer": "3", "shape": "C1-C2-C3-Br4 -124°; C2-C3-O5-C6 167°; C3-O5-C6-C7 176°; O5-C6-C7-C8 -5°; C7-C8-C9-C10 169°", "relative_energy_kj_per_mol": 4.1}
{"conformer": "4", "shape": "C1-C2-C3-Br4 110°; C2-C3-O5-C6 172°; C3-O5-C6-C7 -171°; O5-C6-C7-C8 -122°; C7-C8-C9-C10 12°", "relative_energy_kj_per_mol": 4.7}
{"conformer": "5", "shape": "C1-C2-C3-Br4 109°; C2-C3-O5-C6 171°; C3-O5-C6-C7 -179°; O5-C6-C7-C8 126°; C7-C8-C9-C10 12°", "relative_energy_kj_per_mol": 5.2}

**C=C[C@@H](Br)OC/C=C\c1ccc(C(F)(F)F)cc1**

{"conformer": "1", "shape": "C1-C2-C3-Br4 -122°; C2-C3-O5-C6 170°; C3-O5-C6-C7 -172°; O5-C6-C7-C8 -96°; C7-C8-C9-C10 37°", "relative_energy_kj_per_mol": 0.0}
{"conformer": "2", "shape": "C1-C2-C3-Br4 -123°; C2-C3-O5-C6 168°; C3-O5-C6-C7 -179°; O5-C6-C7-C8 96°; C7-C8-C9-C10 -41°", "relative_energy_kj_per_mol": 2.7}
{"conformer": "3", "shape": "C1-C2-C3-Br4 -123°; C2-C3-O5-C6 172°; C3-O5-C6-C7 -67°; O5-C6-C7-C8 118°; C7-C8-C9-C10 49°", "relative_energy_kj_per_mol": 3.2}
{"conformer": "4", "shape": "C1-C2-C3-Br4 -123°; C2-C3-O5-C6 172°; C3-O5-C6-C7 -68°; O5-C6-C7-C8 112°; C7-C8-C9-C10 51°", "relative_energy_kj_per_mol": 3.4}
{"conformer": "5", "shape": "C1-C2-C3-Br4 121°; C2-C3-O5-C6 -48°; C3-O5-C6-C7 179°; O5-C6-C7-C8 104°; C7-C8-C9-C10 -41°", "relative_energy_kj_per_mol": 10.2}